Reaction thermochemistry, calculated (isolated molecules, 298.15 K, from a machine-learned potential, ±0.7 kcal/mol):

reaction: type, heat of reaction (kcal/mol)
- NC(=O)C(N)C(=O)NCc1ccccc1 + O (water) -> NC(=O)C(N)C(=O)O + NCc1ccccc1 (aminomethylbenzene): hydrolysis of the C(=O)-N bond, 9.6
- NC(=O)C(N)C(=O)NCc1ccccc1 + O[N+](=O)[O-] (nitric acid) -> NC(=O)C(N)C(=O)NCc1ccc([N+](=O)[O-])cc1 + O (water): nitration of the aromatic ring with nitric acid, -30.5
- NC(=O)C(N)C(=O)NCc1ccccc1 + C (methane) -> CC(N)C(N)=O + O=CNCc1ccccc1: exchange of groups with methane, 13.4
- NC(=O)C(N)C(=O)NCc1ccccc1 + C (methane) -> CC(N)C(=O)NCc1ccccc1 + NC=O (formamide): exchange of groups with methane, 12.7
- NC(=O)CNC(=O)C(N)Br + ClCl (chlorine) -> NC(=O)CNC(=O)C(N)(Cl)Br + Cl (hydrogen chloride): chlorination of a saturated carbon, -25.5
- NC(=O)CNC(=O)C(N)Br + C (methane) -> CC(N)Br + NC(=O)CNC=O: exchange of groups with methane, 5.6
- NC(=O)CNC(=O)C(N)Br + C (methane) -> CC(N)=O (acetamide) + CNC(=O)C(N)Br: exchange of groups with methane, 4.8
- NC(=O)CNC(=O)C(N)Br + Cl (hydrogen chloride) -> NC(=O)CNC(=O)C(N)Cl + Br (hydrogen bromide): exchange of bromine for chlorine, 2.8
- NC(=O)CNC(=O)C(N)C(=O)O + O (water) -> NC(C(=O)O)C(=O)O + NCC(N)=O: hydrolysis of the C(=O)-N bond, 9.2
- NC(=O)CNC(=O)C(N)C(=O)O + CN (methylamine) -> CNC(=O)C(N)C(=O)NCC(N)=O + O (water): condensation of the acid with methylamine, -10.2
- NC(=O)CNC(=O)C(N)C(=O)O + C (methane) -> CC(N)=O (acetamide) + CNC(=O)C(N)C(=O)O: exchange of groups with methane, 4.0
- NC(=O)CNC(=O)C(N)C(=O)O + O (water) -> N (ammonia) + NC(C(=O)O)C(=O)NCC(=O)O: hydrolysis of the C(=O)-N bond, 2.5
- NC(=O)CNC(=O)C(N)C(F)(F)F + ClCl (chlorine) -> NC(=O)CNC(=O)C(N)(Cl)C(F)(F)F + Cl (hydrogen chloride): chlorination of a saturated carbon, -28.2
- NC(=O)CNC(=O)C(N)C(F)(F)F + C (methane) -> CC(N)C(=O)NCC(N)=O + FC(F)F (fluoroform): exchange of groups with methane, 3.5
- NC(=O)CNC(=O)C(N)C(F)(F)F + O (water) -> NC(C(=O)O)C(F)(F)F + NCC(N)=O: hydrolysis of the C(=O)-N bond, 8.5
- NC(=O)CNC(=O)C(N)C(F)(F)F + ClCl (chlorine) -> NC(=O)C(Cl)NC(=O)C(N)C(F)(F)F + Cl (hydrogen chloride): chlorination of a saturated carbon, -27.7
- NC(=O)CNC(=O)C(N)C(N)=O + C (methane) -> CCNC(=O)C(N)C(N)=O + NC=O (formamide): exchange of groups with methane, 8.3
- NC(=O)CNC(=O)C(N)C(N)=O + C (methane) -> CC(=O)NCC(N)=O + NCC(N)=O: exchange of groups with methane, 8.7
- NC(=O)CNC(=O)C(N)C(N)=O + ClCl (chlorine) -> NC(=O)CNC(=O)C(N)(Cl)C(N)=O + Cl (hydrogen chloride): chlorination of a saturated carbon, -27.5
- NC(=O)CNC(=O)C(N)C(N)=O + ClCl (chlorine) -> NC(=O)C(Cl)NC(=O)C(N)C(N)=O + Cl (hydrogen chloride): chlorination of a saturated carbon, -28.0
- NC(=O)CNC(=O)C(N)C1CC1 + O (water) -> NC(C(=O)O)C1CC1 + NCC(N)=O: hydrolysis of the C(=O)-N bond, 9.1
- NC(=O)CNC(=O)C(N)C1CC1 + [H][H] (hydrogen) -> CCCC(N)C(=O)NCC(N)=O: opening of the three-membered ring with hydrogen, -35.9
- NC(=O)CNC(=O)C(N)C1CC1 + ClCl (chlorine) -> NC(=O)CNC(=O)C(N)(Cl)C1CC1 + Cl (hydrogen chloride): chlorination of a saturated carbon, -31.0
- NC(=O)CNC(=O)C(N)C1CC1 + C (methane) -> CC(=O)NCC(N)=O + NCC1CC1 (aminomethylcyclopropane): exchange of groups with methane, 7.7